## Isomers (computed, gas phase, 298.15 K)

### C9H20N4O2S2 (±0.3 kcal/mol)

isomer: relative enthalpy (kcal/mol)
NN[C@@H]1[C@@H](O)[C@H]2SCNC[C@@]2(N)[C@H](S)C[C@H]1O: 0.0
NN[C@@H]1[C@@H](O)[C@@H]2SCNC[C@@]2(N)[C@@H](S)C[C@@H]1O: 0.3
NN[C@@H]1[C@@H](O)[C@@H]2SCNC[C@@]2(N)[C@H](S)C[C@@H]1O: 1.7
NN[C@@H]1[C@@H](O)[C@H]2SCNC[C@]2(N)[C@H](S)C[C@H]1O: 0.8

### C6H7NO2 (±0.4 kcal/mol)

COC(=O)/C=C/CC#N: 14.2
O[C@@H]1N[C@H]1c1ccco1: 41.5
CC(=O)c1ccc(O)[nH]1: 0.0
COC(=O)C/C=C\C#N: 14.0
C=CCC(=C=O)C(N)=O: 19.0
C=Cc1nc(OC)co1: 32.8

### C17H15N (±0.8 kcal/mol)

N#Cc1cc(Cc2ccccc2)cc(C2CC2)c1: 28.4
c1ccc(CCc2cc3ccccc3cn2)cc1: 0.0
N#Cc1ccc(-c2ccc(C3CCC3)cc2)cc1: 25.6
c1ccc(CCc2cccc3ccccc23)nc1: 0.4
c1ccc2c(CCc3ccncc3)cccc2c1: 2.3

### C9H17F2NO (±0.2 kcal/mol)

C[C@@H]1C[C@H](CCO)CCN1C(F)F: 0.0
C[C@@H]1C[C@@H](CCO)CCN1C(F)F: 1.3